Reaction energies (computed, gas phase, 298.15 K, from a machine-learned potential, ±0.6 kcal/mol):

reaction,ΔH (kcal/mol),Gibbs energy of reaction (kcal/mol)
C=CCNCS(C)(=O)=O + O -> CC(O)CNCS(C)(=O)=O,-14.0,-2.5